## Reaction enthalpies from bond strengths, calculated (gas phase, 298.15 K, bond dissociation enthalpies in kcal/mol, ±0.4 kcal/mol)

ClC1=NCCO1 + hydrogen ([H][H]) -> C1=NCCO1 + hydrogen chloride (Cl); broken C-Cl in ClC1=NCCO1 96.8, H-H in hydrogen ([H][H]) 104.1; formed C-H in C1=NCCO1 114.2, Cl-H in hydrogen chloride (Cl) 103.0; ΔH 200.9 - 217.2 = -16.3 kcal/mol

NC(=O)C1=NCCO1 + hydrogen chloride (Cl) -> NC(=O)Cl + C1=NCCO1; broken C-C in NC(=O)C1=NCCO1 101.7, Cl-H in hydrogen chloride (Cl) 103.0; formed C-Cl in NC(=O)Cl 84.4, C-H in C1=NCCO1 114.2; ΔH 204.7 - 198.6 = 6.1 kcal/mol